Computed heats of reaction (isolated molecules, 298.15 K, machine-learned potential, ±0.03 eV)

reaction: ΔH (eV) | Gibbs energy of reaction (eV)
C[N+](C)([O-])CCC1CC1 + C = CC1CC1 + CC[N+](C)(C)[O-]: 0.129 | 0.044
C[N+](C)([O-])CCC1CC1 + ClCl = C[N+]([O-])(CCl)CCC1CC1 + Cl: -1.282 | -1.248
C[N+](C)([O-])CCC1CC1 + ClCl = C[N+](C)([O-])CCC1CC1Cl + Cl: -1.240 | -1.202
C[N+](C)([O-])CCC1CC1 + [H][H] = CC(C)CC[N+](C)(C)[O-]: -1.614 | -1.266
C[N+](C)([O-])CCC1CC1 + [H][H] = CCCCC[N+](C)(C)[O-]: -1.530 | -1.193
C[N+](C)([O-])CCC1CC1 + C = CCC1CC1 + C[N+](C)(C)[O-]: 0.193 | 0.129